# Computed reaction enthalpies from bond strengths (gas phase, 298.15 K, bond dissociation enthalpies in kJ/mol, from a machine-learned potential, ±2 kJ/mol)

NC(=O)CCCCCl + S → NC(=O)CCCS + CCl: ΔH 24.8 kJ/mol
  broken: C-C in NC(=O)CCCCCl 374.2, S-H in S 380.5
  formed: C-S in NC(=O)CCCS 315.1, C-H in CCl 414.8

NC(=O)CCCCF + C → CNC(=O)CCCCF + [H][H]: ΔH 78.0 kJ/mol
  broken: N-H in NC(=O)CCCCF 469.1, C-H in C 438.0
  formed: N-C in CNC(=O)CCCCF 393.7, H-H in [H][H] 435.4

NC(=O)CCC[N+](=O)[O-] + OO → O + NC(=O)C(O)CC[N+](=O)[O-]: ΔH -273.1 kJ/mol
  broken: H-C in NC(=O)CCC[N+](=O)[O-] 400.2, O-O in OO 209.5
  formed: H-O in O 496.4, C-O in NC(=O)C(O)CC[N+](=O)[O-] 386.4

NCCCC(=O)O + OO → O + NC(O)CCC(=O)O: ΔH -300.4 kJ/mol
  broken: H-C in NCCCC(=O)O 383.2, O-O in OO 209.5
  formed: H-O in O 496.4, C-O in NC(O)CCC(=O)O 396.7

NCCCC=O + CCl → CC(C=O)CCN + Cl: ΔH -34.8 kJ/mol
  broken: C-H in NCCCC=O 379.9, C-Cl in CCl 349.7
  formed: C-C in CC(C=O)CCN 333.3, H-Cl in Cl 431.1